**Enthalpies of isomers (computed, gas phase, 298.15 K)**

C9H15N5O2 (±0.3 kcal/mol)

{"isomer": "CC(=O)N[C@@H]1NCO[C@H]1N(C)c1ccn[nH]1", "relative_enthalpy_kcal_per_mol": 0.0}
{"isomer": "CC(=O)N[C@@H]1NCO[C@@H]1N(C)c1ccn[nH]1", "relative_enthalpy_kcal_per_mol": 0.5}

C7H8O2S2 (±0.2 kcal/mol)

{"isomer": "C[S@@](=O)[C@@H]1O[C@H]1c1cccs1", "relative_enthalpy_kcal_per_mol": 0.0}
{"isomer": "C[S@@](=O)[C@H]1O[C@@H]1c1cccs1", "relative_enthalpy_kcal_per_mol": 0.2}
{"isomer": "C[S@@](=O)[C@H]1O[C@H]1c1cccs1", "relative_enthalpy_kcal_per_mol": 1.7}
{"isomer": "C[S@@](=O)[C@@H]1O[C@@H]1c1cccs1", "relative_enthalpy_kcal_per_mol": 2.0}

C6H14NO3PS (±0.5 kcal/mol)

{"isomer": "CP(C)CNC(=O)CS(C)(=O)=O", "relative_enthalpy_kcal_per_mol": 0.0}
{"isomer": "CP(C)CN(C=O)CS(C)(=O)=O", "relative_enthalpy_kcal_per_mol": 10.0}
{"isomer": "CP(C)CC(=N)OCS(C)(=O)=O", "relative_enthalpy_kcal_per_mol": 18.2}

C8H16ClN3O2S (±0.2 kcal/mol)

{"isomer": "NN(CCO)[C@H]1[C@]2(Cl)NCSCC[C@]12O", "relative_enthalpy_kcal_per_mol": 0.0}
{"isomer": "NN(CCO)[C@@H]1[C@]2(Cl)NCSCC[C@]12O", "relative_enthalpy_kcal_per_mol": 3.7}
{"isomer": "NN(CCO)[C@@H]1[C@@]2(O)CCSCN[C@]12Cl", "relative_enthalpy_kcal_per_mol": 12.1}
{"isomer": "NN(CCO)[C@@H]1[C@]2(O)CCSCN[C@@]12Cl", "relative_enthalpy_kcal_per_mol": 13.6}

C7H11F3N2O2 (±0.6 kcal/mol)

{"isomer": "CC(=O)NCN(C)C(=O)CC(F)(F)F", "relative_enthalpy_kcal_per_mol": 0.0}
{"isomer": "CC(=O)NCC(=O)N(C)CC(F)(F)F", "relative_enthalpy_kcal_per_mol": 1.5}
{"isomer": "CO/C(CC(F)(F)F)=N/CNC(C)=O", "relative_enthalpy_kcal_per_mol": 16.7}
{"isomer": "CC(=O)NCN(C)/C=C\\OC(F)(F)F", "relative_enthalpy_kcal_per_mol": 30.2}
{"isomer": "CC(=O)ON1CCN(C(F)(F)F)CC1", "relative_enthalpy_kcal_per_mol": 47.4}

C8H19N2OP (±0.2 kcal/mol)

{"isomer": "CO/C(CP(C)C)=N/CN(C)C", "relative_enthalpy_kcal_per_mol": 0.0}
{"isomer": "CO/C(CP(C)C)=N\\CN(C)C", "relative_enthalpy_kcal_per_mol": 3.8}